Isomers, calculated (isolated molecules, 298.15 K, ±1 kJ/mol):

C16H20O2S2:

isomer	relative enthalpy (kJ/mol)
CS[C@]12CS[C@H](/C=C/c3ccccc3)C[C@H]1COCO2	7.6
CS[C@]12CS[C@H](/C=C\c3ccccc3)C[C@H]1COCO2	11.7
CS[C@]12CS[C@@H](/C=C/c3ccccc3)C[C@@H]1COCO2	15.2
CS[C@]12CS[C@H](/C=C\c3ccccc3)C[C@@H]1COCO2	0.0

C11H16O3:

isomer	relative enthalpy (kJ/mol)
C=CC/C=C/CO[C@H](C=C)OC(C)=O	0.0
C=CC/C=C\CO[C@H](C=C)OC(C)=O	6.0

C12H20O3:

isomer	relative enthalpy (kJ/mol)
C[C@H]1C[C@H](O)[C@H]2CCO[C@H]3CCOC[C@@]132	1.0
C[C@H]1C[C@H](O)[C@@H]2CCO[C@H]3CCOC[C@@]123	0.0
C[C@H]1C[C@@H](O)[C@H]2CCO[C@H]3CCOC[C@@]132	3.7
C[C@H]1C[C@H](O)[C@H]2CCO[C@H]3CCOC[C@]132	30.4